Acidities of CCC1COC1C(C)=O, calculated (isolated molecules, 298.15 K, from a machine-learned potential, ±2 kJ/mol)

ion formed: atom; deprotonation enthalpy (kJ/mol)
[CH2-]C(=O)C1OCC1CC: C; 1515
CCC1CO[C-]1C(C)=O: C; 1543